# Conformers (calculated, isolated molecules, atoms numbered as in the SMILES, hydrogens last, machine-learned potential, ±0.004 eV)

## C=CCCC(=O)/C=C(/O)[SiH3]

| conformer | shape | ΔE (eV) |
| --- | --- | --- |
| 1 | C1-C2-C3-C4 117°; C2-C3-C4-C5 68°; C3-C4-C5-O6 15°; C4-C5-C7-C8 -179°; C7-C8-O9-H19 180° | 0.000 |
| 2 | C1-C2-C3-C4 116°; C2-C3-C4-C5 178°; C3-C4-C5-O6 -3°; C4-C5-C7-C8 -179°; C7-C8-O9-H19 -180° | 0.005 |
| 3 | C1-C2-C3-C4 -1°; C2-C3-C4-C5 -179°; C3-C4-C5-O6 -1°; C4-C5-C7-C8 -179°; C7-C8-O9-H19 -180° | 0.010 |
| 4 | C1-C2-C3-C4 110°; C2-C3-C4-C5 -70°; C3-C4-C5-O6 -31°; C4-C5-C7-C8 180°; C7-C8-O9-H19 -179° | 0.014 |

## C=CCCC(=O)/C=C(\O)[SiH3]

| conformer | shape | ΔE (eV) |
| --- | --- | --- |
| 1 | C1-C2-C3-C4 -117°; C2-C3-C4-C5 -69°; C3-C4-C5-O6 -12°; C4-C5-C7-C8 178°; C7-C8-O9-H19 0°; hydrogen bond O9-H···O6 1.69 Å | 0.000 |
| 2 | C1-C2-C3-C4 1°; C2-C3-C4-C5 -179°; C3-C4-C5-O6 2°; C4-C5-C7-C8 -180°; C7-C8-O9-H19 0°; hydrogen bond O9-H···O6 1.69 Å | 0.010 |
| 3 | C1-C2-C3-C4 -1°; C2-C3-C4-C5 71°; C3-C4-C5-O6 32°; C4-C5-C7-C8 -178°; C7-C8-O9-H19 0°; hydrogen bond O9-H···O6 1.68 Å | 0.020 |
| 4 | C1-C2-C3-C4 118°; C2-C3-C4-C5 -60°; C3-C4-C5-O6 111°; C4-C5-C7-C8 178°; C7-C8-O9-H19 0°; hydrogen bond O9-H···O6 1.68 Å | 0.029 |

## CC(=O)N(N)[C@@](Nc1nc(Cl)n[nH]1)(C(=O)c1nnns1)N(C)CCl

| conformer | shape | ΔE (eV) |
| --- | --- | --- |
| 1 | C1-C2-N4-N5 9°; C2-N4-N5-H28 -75°; C2-N4-C6-N7 -151°; N4-C6-N7-C8 -167°; C6-N7-C8-N9 160°; hydrogen bond N13-H···O15 2.20 Å | 0.000 |
| 2 | C1-C2-N4-N5 -3°; C2-N4-N5-H28 53°; C2-N4-C6-N7 -147°; N4-C6-N7-C8 128°; C6-N7-C8-N9 27° | 0.402 |
| 3 | C1-C2-N4-N5 1°; C2-N4-N5-H28 119°; C2-N4-C6-N7 174°; N4-C6-N7-C8 80°; C6-N7-C8-N9 -25°; hydrogen bond N5-H···N9 2.21 Å | 0.474 |
| 4 | C1-C2-N4-N5 5°; C2-N4-N5-H28 65°; C2-N4-C6-N7 28°; N4-C6-N7-C8 164°; C6-N7-C8-N9 -21°; hydrogen bond N7-H···O3 1.78 Å | 0.479 |

## NC[C@@H](CBr)C(=O)O

| conformer | shape | ΔE (eV) |
| --- | --- | --- |
| 1 | H9-N1-C2-C3 -76°; N1-C2-C3-C4 170°; C2-C3-C4-Br5 -68°; C2-C3-C6-O7 -137°; C3-C6-O8-H16 -5°; hydrogen bond O8-H···N1 1.78 Å | 0.000 |
| 2 | H9-N1-C2-C3 79°; N1-C2-C3-C4 -55°; C2-C3-C4-Br5 -55°; C2-C3-C6-O7 142°; C3-C6-O8-H16 3°; hydrogen bond O8-H···N1 1.79 Å | 0.021 |
| 3 | H9-N1-C2-C3 167°; N1-C2-C3-C4 169°; C2-C3-C4-Br5 56°; C2-C3-C6-O7 -147°; C3-C6-O8-H16 -1°; hydrogen bond O8-H···N1 1.78 Å | 0.046 |
| 4 | H9-N1-C2-C3 76°; N1-C2-C3-C4 167°; C2-C3-C4-Br5 65°; C2-C3-C6-O7 2°; C3-C6-O8-H16 180° | 0.071 |
| 5 | H9-N1-C2-C3 -168°; N1-C2-C3-C4 -84°; C2-C3-C4-Br5 66°; C2-C3-C6-O7 165°; C3-C6-O8-H16 -8°; hydrogen bond O8-H···N1 1.72 Å | 0.086 |

## CC(C)COC(=O)c1ccccc1

| conformer | shape | ΔE (eV) |
| --- | --- | --- |
| 1 | C1-C2-C4-O5 -58°; C2-C4-O5-C6 -84°; C4-O5-C6-O7 -1°; O5-C6-C8-C9 -2° | 0.000 |
| 2 | C1-C2-C4-O5 62°; C2-C4-O5-C6 -178°; C4-O5-C6-O7 0°; O5-C6-C8-C9 180° | 0.002 |
| 3 | C1-C2-C4-O5 -62°; C2-C4-O5-C6 179°; C4-O5-C6-O7 0°; O5-C6-C8-C9 0° | 0.013 |
| 4 | C1-C2-C4-O5 61°; C2-C4-O5-C6 105°; C4-O5-C6-O7 2°; O5-C6-C8-C9 -178° | 0.029 |

## NC(=O)c1nc(CCC2CNCNC2)c[nH]1

| conformer | shape | ΔE (eV) |
| --- | --- | --- |
| 1 | H17-N1-C2-O3 -179°; N1-C2-C4-N5 0°; N5-C6-C7-C8 57°; C6-C7-C8-C9 58°; C7-C8-C9-C10 63°; C8 on C9 equatorial | 0.000 |
| 2 | H17-N1-C2-O3 180°; N1-C2-C4-N5 0°; N5-C6-C7-C8 66°; C6-C7-C8-C9 178°; C7-C8-C9-C10 66°; C8 on C9 equatorial | 0.033 |
| 3 | H17-N1-C2-O3 -180°; N1-C2-C4-N5 0°; N5-C6-C7-C8 65°; C6-C7-C8-C9 -172°; C7-C8-C9-C10 174°; C8 on C9 equatorial | 0.036 |
| 4 | H17-N1-C2-O3 1°; N1-C2-C4-N5 0°; N5-C6-C7-C8 62°; C6-C7-C8-C9 64°; C7-C8-C9-C10 152°; C8 on C9 equatorial | 0.057 |
| 5 | H17-N1-C2-O3 -178°; N1-C2-C4-N5 0°; N5-C6-C7-C8 61°; C6-C7-C8-C9 58°; C7-C8-C9-C10 60°; C8 on C9 axial | 0.063 |